Geometry (computed, isolated molecules, Å, at the energy minimum)

21
C6H11NO3
H 1.2601 -1.5495 -0.5095
O -3.2891 -1.4053 -0.3176
C -2.5094 -0.7081 0.2987
H 2.3989 0.0008 1.0387
C 0.8481 0.5592 -0.3195
H 1.3385 -0.6957 -2.0551
N -1.2473 -0.4374 -0.0680
H -0.7606 1.3527 0.9432
H -3.7458 -0.3559 1.6345
O -2.8313 -0.1028 1.4721
O 2.0552 2.0508 1.0628
H 0.6258 1.3897 -0.9939
C 2.1700 0.8250 0.3541
C 0.8106 -0.7520 -1.1055
H 2.8851 2.2277 1.5073
C -0.6806 -1.0147 -1.2807
C -0.3084 0.4048 0.6675
H 0.0257 -0.0910 1.5832
H 2.9667 0.8802 -0.3936
H -0.9367 -2.0688 -1.3541
H -1.0757 -0.5097 -2.1647

Structure: O=C(O)N1CC[C@H](CO)C1

27
C11H13NO2
H 1.9951 -1.7537 1.9700
C -0.2447 -1.3490 -0.1059
C -1.5573 2.7910 -1.0254
C -1.0915 1.6588 -0.3701
H -0.0856 0.4735 1.9529
H 1.8652 1.2858 -1.9632
H -1.1541 4.2682 -2.5324
C -0.2208 -3.4174 1.2847
H 1.6367 -0.3782 -0.4023
H -1.2986 -1.0671 -0.0522
H 0.5928 -1.5776 3.0235
H -1.6999 1.2060 0.4022
C 0.8171 0.0265 1.5342
C -0.7912 3.3873 -2.0225
N 0.1429 -2.1469 1.0513
C 0.9587 -1.4127 2.0128
H -1.2068 -4.8078 0.5531
H -0.0877 -1.8962 -1.0329
C 0.4411 2.8417 -2.3582
H 1.0424 3.2961 -3.1329
C 0.6607 -0.1187 0.0148
O 0.0996 -4.0759 2.2523
H -2.5185 3.2079 -0.7594
C 0.1474 1.1022 -0.6968
H 1.6645 0.6505 1.8088
O -1.0119 -3.9020 0.2915
C 0.9042 1.7076 -1.6979

Structure: O=C(O)N1CC[C@H](c2ccccc2)C1

19
C6H9NO3
H 1.0555 -1.7678 0.4602
C 1.4364 0.1669 -0.4670
H 2.4963 -0.0953 -0.4641
H 1.2726 2.1394 0.4542
C -0.4650 0.8726 0.8192
O 0.7166 1.8709 -2.0110
H -1.0328 1.5584 0.1912
C 1.1232 0.7512 -1.8254
C 0.5724 -1.0743 -0.2302
H 0.3318 -1.6232 -1.1405
H -3.5252 -1.1199 0.9864
N -0.6315 -0.5049 0.3535
H -0.8088 0.9769 1.8455
C 1.0393 1.1010 0.6727
H 1.2857 0.0639 -2.6760
H 1.5575 0.8031 1.5832
O -1.8880 -2.3723 0.0403
O -2.7734 -0.5184 0.9841
C -1.7623 -1.2280 0.4235

Structure: O=C[C@H]1CCN(C(=O)O)C1

23
C8H13NO
H 2.1346 -0.3745 0.3392
H -0.3923 -0.0078 2.3477
H -1.4271 -1.3539 0.4347
C -0.1302 0.6929 1.5540
O 0.3421 -0.0294 -3.4325
H 1.6589 -1.1854 -1.8716
C -1.0576 -0.5909 -0.2687
C 1.1691 -0.8651 0.2344
H 1.0069 1.9716 2.9684
N 0.0923 0.1216 0.2650
H -1.0434 -2.1437 -1.7870
C -0.4670 -1.2566 -1.5115
C -0.7575 2.0516 1.6074
C 0.7022 1.8763 1.9380
H -0.9917 2.5069 0.6574
H 1.1532 -2.6460 -1.0240
C 0.9839 -1.5756 -1.1132
H -1.5688 0.1204 -2.8443
H 1.4146 2.2180 1.2032
H 1.0579 -1.5820 1.0628
H -1.8762 0.0973 -0.4845
C -0.5618 -0.3122 -2.6882
H -1.4422 2.2665 2.4131

Structure: O=C[C@H]1CCN(C2CC2)C1

17
C5H9NO2
H -1.2023 1.1125 1.3754
N -1.1219 -0.7981 0.5964
H -0.1388 0.9113 -2.0821
H 0.4085 2.0162 -0.0457
H 0.0810 0.1053 2.0531
H 2.1675 -0.4735 0.3241
C -0.4355 0.3770 1.1366
H -1.5767 -1.3316 -1.3814
O 2.7962 1.4319 0.4952
O -0.1190 -1.8492 0.5798
H -2.1419 0.2612 -0.8468
H 0.7094 -0.5431 -1.5607
C -1.3119 -0.4456 -0.8130
C 1.9356 0.6071 0.3008
C 0.4955 0.9338 0.0226
C -0.0044 0.2213 -1.2530
H -0.5414 -2.5365 1.0987

Structure: O=C[C@H]1CCN(O)C1